Calculated vibrations (isolated molecules, harmonic)

O[C@@H](c1cnccc1Cl)[C@@]12CCOC[C@@H]1CCNC2, C14H19ClN2O2

Frequencies (harmonic, cm-1): 35, 66, 83, 130, 150, 166, 172, 177, 206, 244, 254, 303, 311, 322, 350, 382, 404, 413, 424, 431, 438, 478, 492, 510, 552, 577, 624, 667, 684, 724, 731, 769, 808, 840, 842, 856, 868, 894, 920, 940, 965, 972, 989, 1002, 1034, 1043, 1053, 1060, 1068, 1078, 1102, 1127, 1142, 1155, 1166, 1186, 1193, 1204, 1215, 1224, 1256, 1258, 1260, 1281, 1289, 1313, 1321, 1333, 1342, 1358, 1364, 1373, 1383, 1392, 1397, 1409, 1420, 1432, 1436, 1483, 1487, 1501, 1504, 1505, 1509, 1516, 1519, 1598, 1621, 2925, 2963, 2978, 3013, 3026, 3042, 3056, 3072, 3079, 3084, 3090, 3101, 3105, 3123, 3184, 3191, 3218, 3540, 3829
Zero-point energy: 848 kJ/mol
Entropy at 298.15 K (vibrations below 60 cm^-1 counted as 60): 526.9 J/(mol K)
Rotational constants (GHz): 0.516, 0.291, 0.254

O[C@@H](c1cnccc1Cl)[C@@]12CCOC[C@H]1CCNC2, C14H19ClN2O2

Frequencies (harmonic, cm-1): 45, 61, 84, 120, 147, 171, 191, 203, 219, 269, 282, 307, 315, 334, 344, 374, 398, 420, 429, 439, 472, 494, 540, 556, 569, 586, 629, 678, 691, 706, 726, 771, 807, 832, 842, 853, 894, 906, 920, 939, 963, 979, 996, 999, 1025, 1039, 1064, 1072, 1093, 1103, 1113, 1134, 1144, 1157, 1168, 1179, 1192, 1201, 1218, 1229, 1246, 1264, 1278, 1285, 1298, 1314, 1325, 1339, 1349, 1352, 1366, 1386, 1390, 1399, 1406, 1420, 1426, 1438, 1480, 1482, 1495, 1497, 1505, 1511, 1514, 1515, 1519, 1599, 1620, 2935, 2939, 2975, 3003, 3009, 3035, 3038, 3077, 3085, 3090, 3094, 3109, 3122, 3123, 3157, 3181, 3215, 3544, 3693
Zero-point energy: 850 kJ/mol
Entropy at 298.15 K (vibrations below 60 cm^-1 counted as 60): 521.8 J/(mol K)
Rotational constants (GHz): 0.541, 0.324, 0.235

O=[N+]([O-])[C@@H]1CCCC[C@H]2C[C@@H]21, C8H13NO2

Frequencies (harmonic, cm-1): 33, 95, 159, 205, 275, 280, 303, 362, 384, 421, 444, 488, 575, 685, 739, 783, 796, 839, 847, 883, 910, 934, 946, 990, 1010, 1027, 1056, 1079, 1093, 1113, 1129, 1160, 1178, 1230, 1231, 1265, 1275, 1294, 1324, 1349, 1357, 1375, 1378, 1386, 1390, 1412, 1457, 1487, 1494, 1501, 1505, 1521, 1607, 3021, 3029, 3032, 3051, 3070, 3076, 3080, 3103, 3126, 3139, 3149, 3156, 3231
Zero-point energy: 546 kJ/mol
Entropy at 298.15 K (vibrations below 60 cm^-1 counted as 60): 402.2 J/(mol K)
Rotational constants (GHz): 1.925, 0.899, 0.735

C[Si](C)(C)[C@@H](C=O)/C=C/C1CC1, C10H18OSi

Frequencies (harmonic, cm-1): 34, 39, 71, 79, 107, 121, 147, 159, 162, 171, 183, 202, 215, 218, 239, 268, 317, 400, 417, 445, 602, 667, 684, 700, 705, 721, 763, 769, 783, 824, 841, 862, 865, 874, 875, 926, 962, 975, 984, 997, 1051, 1074, 1100, 1128, 1132, 1199, 1204, 1220, 1265, 1287, 1291, 1297, 1321, 1329, 1420, 1423, 1456, 1461, 1462, 1466, 1471, 1473, 1478, 1513, 1713, 1752, 2917, 3026, 3028, 3029, 3041, 3107, 3109, 3112, 3113, 3113, 3118, 3120, 3143, 3148, 3164, 3170, 3230, 3243
Zero-point energy: 666 kJ/mol
Entropy at 298.15 K (vibrations below 60 cm^-1 counted as 60): 534.4 J/(mol K)
Rotational constants (GHz): 1.194, 0.439, 0.370

C#C[C@@]1(C(=O)O)C[C@H](/C=N/c2cn[nH]c2)CN[C@H]1N(C)C, C14H19N5O2

Frequencies (harmonic, cm-1): 18, 30, 37, 51, 86, 97, 110, 116, 124, 156, 173, 211, 213, 234, 243, 261, 294, 305, 331, 350, 367, 385, 422, 433, 447, 457, 489, 501, 526, 557, 608, 651, 654, 657, 683, 694, 705, 736, 751, 772, 815, 842, 866, 874, 907, 920, 940, 961, 988, 1015, 1020, 1027, 1061, 1064, 1072, 1091, 1117, 1125, 1129, 1136, 1158, 1165, 1180, 1205, 1226, 1236, 1252, 1271, 1286, 1306, 1314, 1320, 1335, 1362, 1381, 1388, 1390, 1404, 1416, 1428, 1441, 1472, 1485, 1495, 1497, 1504, 1507, 1513, 1515, 1534, 1552, 1607, 1698, 1823, 2162, 2991, 3010, 3013, 3021, 3026, 3032, 3037, 3068, 3100, 3100, 3107, 3122, 3133, 3164, 3252, 3278, 3457, 3487, 3689
Zero-point energy: 866 kJ/mol
Entropy at 298.15 K (vibrations below 60 cm^-1 counted as 60): 609.0 J/(mol K)
Rotational constants (GHz): 0.679, 0.132, 0.126

c1nncc2c1N[C@@H]1CCCC[C@H]21, C10H13N3

Frequencies (harmonic, cm-1): 60, 109, 161, 189, 247, 276, 350, 396, 406, 458, 462, 537, 571, 579, 612, 650, 736, 779, 781, 796, 857, 883, 900, 918, 936, 950, 967, 988, 1041, 1058, 1077, 1082, 1120, 1129, 1145, 1165, 1194, 1216, 1253, 1279, 1285, 1287, 1304, 1324, 1334, 1345, 1361, 1372, 1379, 1385, 1403, 1446, 1491, 1499, 1509, 1519, 1523, 1612, 1634, 3026, 3031, 3033, 3042, 3048, 3062, 3077, 3087, 3094, 3102, 3179, 3184, 3596
Zero-point energy: 586 kJ/mol
Entropy at 298.15 K (vibrations below 60 cm^-1 counted as 60): 409.6 J/(mol K)
Rotational constants (GHz): 1.880, 0.589, 0.491